## Electron affinities of radicals, calculated (gas phase, 298.15 K, machine-learned potential, ±1.9 kJ/mol)

radical              anion                 electron affinity (kJ/mol)
NCC([O])=CCCO        NCC([O-])=CCCO        211
NCCC([O])=CC1CO1     NCCC([O-])=CC1CO1     212
[O]C(=O)C=C(O)CF     O=C([O-])C=C(O)CF     395
[O]C(=CC(=O)O)CF     O=C(O)C=C([O-])CF     306
[O]C(=CC=O)CC(=O)O   O=CC=C([O-])CC(=O)O   361
O=CC=C(O)[CH]C(=O)O  O=CC=C(O)[CH-]C(=O)O  292
[O]C(=CC1CCC1)CS     [O-]C(=CC1CCC1)CS     209
OC(=CC1CCC1)C[S]     OC(=CC1CCC1)C[S-]     259
[O]C(=CCl)CBr        [O-]C(=CCl)CBr        237
[O]C=C(O)CO          [O-]C=C(O)CO          172
[O]C(=CO)CO          [O-]C(=CO)CO          172